## Calculated acidities (isolated molecules, 298.15 K, machine-learned potential, ±1.9 kJ/mol)

### NN1CC(CO)CC1=O

ion formed	atom	deprotonation enthalpy (kJ/mol)
NN1CC(CO)[CH-]C1=O	C	1516
NN1CC(C[O-])CC1=O	O	1524
[NH-]N1CC(CO)CC1=O	N	1550

### CC(CN)S(C)(=O)=O

ion formed	atom	deprotonation enthalpy (kJ/mol)
[CH2-]S(=O)(=O)C(C)CN	C	1522
C[C-](CN)S(C)(=O)=O	C	1536
CC(C[NH-])S(C)(=O)=O	N	1583

### NC(=O)CNCF

ion formed	atom	deprotonation enthalpy (kJ/mol)
[NH-]C(=O)CNCF	N	1479
NC(=O)[CH-]NCF	C	1547

### CC(Br)=CCC(=O)O

ion formed	atom	deprotonation enthalpy (kJ/mol)
CC(Br)=CCC(=O)[O-]	O	1423
CC(Br)=C[CH-]C(=O)O	C	1455

### CCCC(=O)OO

ion formed	atom	deprotonation enthalpy (kJ/mol)
CCCC(=O)O[O-]	O	1485
CC[CH-]C(=O)OO	C	1506

### NCB(O)O

ion formed	atom	deprotonation enthalpy (kJ/mol)
NCB([O-])O	O	1498

### OCCc1ccnnc1

ion formed	atom	deprotonation enthalpy (kJ/mol)
[O-]CCc1ccnnc1	O	1509

### N#Cc1ccc(S)nn1

ion formed	atom	deprotonation enthalpy (kJ/mol)
N#Cc1ccc([S-])nn1	S	1342